Conformers of Cc1cc(F)c(C#N)c(C/C=C/C(C)C)c1, computed (isolated molecules, atoms numbered as in the SMILES, hydrogens last, ±0.004 eV)

conformer: shape, relative energy (eV)
1: C6-C9-C10-C11 -79°; C9-C10-C11-C12 115°; C11-C12-C13-C14 -120°, 0.000
2: C6-C9-C10-C11 -77°; C9-C10-C11-C12 116°; C11-C12-C13-C14 -2°, 0.010
3: C6-C9-C10-C11 -79°; C9-C10-C11-C12 116°; C11-C12-C13-C14 2°, 0.018
4: C6-C9-C10-C11 -81°; C9-C10-C11-C12 -5°; C11-C12-C13-C14 -120°, 0.019
5: C6-C9-C10-C11 -79°; C9-C10-C11-C12 -115°; C11-C12-C13-C14 2°, 0.032